# Computed conformers of O=S(=O)(C1CCC1)[C@@H]1CCCC[C@H]1/C=N/O (gas phase, atoms numbered as in the SMILES, hydrogens last, ±0.004 eV)

{"conformer": "1", "shape": "O1-S2-C4-C5 178°; O1-S2-C8-C9 74°; C12-C13-C14-N15 -110°; C14-N15-O16-H35 -179°; S2 on C8 equatorial; C14 on C13 equatorial", "relative_energy_ev": 0.000}
{"conformer": "2", "shape": "O1-S2-C4-C5 -56°; O1-S2-C8-C9 177°; C12-C13-C14-N15 130°; C14-N15-O16-H35 -179°; S2 on C8 axial; C14 on C13 axial", "relative_energy_ev": 0.012}
{"conformer": "3", "shape": "O1-S2-C4-C5 -161°; O1-S2-C8-C9 -43°; C12-C13-C14-N15 -100°; C14-N15-O16-H35 179°; S2 on C8 equatorial; C14 on C13 equatorial", "relative_energy_ev": 0.018}
{"conformer": "4", "shape": "O1-S2-C4-C5 25°; O1-S2-C8-C9 74°; C12-C13-C14-N15 85°; C14-N15-O16-H35 178°; S2 on C8 equatorial; C14 on C13 equatorial", "relative_energy_ev": 0.021}
{"conformer": "5", "shape": "O1-S2-C4-C5 -161°; O1-S2-C8-C9 -175°; C12-C13-C14-N15 130°; C14-N15-O16-H35 -179°; S2 on C8 axial; C14 on C13 axial", "relative_energy_ev": 0.026}